Bond dissociation enthalpies of C=CC(CF)OC=N, calculated (gas phase, 298.15 K, from a machine-learned potential, ±0.5 kcal/mol)

bond  radicals formed        bond dissociation enthalpy (kcal/mol)
C-O   C=C[CH]CF + N=C[O]     67.0
C-C   C=C[CH]OC=N + [CH2]F   75.0
C-H   C=C[C](CF)OC=N + [H]   85.5
C-C   [CH]=C + N=CO[CH]CF    97.8
N-H   C=CC(CF)OC=[N] + [H]   98.8
C-O   C=CC([O])CF + [CH]=N   99.3
C-H   C=CC([CH]F)OC=N + [H]  99.9
C-H   C=CC(CF)O[C]=N + [H]   101.0
C-H   C=[C]C(CF)OC=N + [H]   109.5
C-H   [CH]=CC(CF)OC=N + [H]  111.9
C-F   [CH2]C(C=C)OC=N + [F]  112.6